Computed bond strengths (gas phase, 298.15 K, machine-learned potential, ±0.5 kcal/mol)

**CC1CCN(C#N)C1**

bond	radicals formed	bond dissociation enthalpy (kcal/mol)
C-C	[CH3] + N#CN1C[CH]CC1	88.3
C-N	CC1CC[N]C1 + [C]#N	108.6
C-H	[CH2]C1CCN(C#N)C1 + [H]	101.8
C-H	C[C]1CCN(C#N)C1 + [H]	96.3
C-H	CC1[CH]CN(C#N)C1 + [H]	98.6
C-H	CC1C[CH]N(C#N)C1 + [H]	93.0
C-H	CC1[CH]N(C#N)CC1 + [H]	93.6

**CC1CCN(C(C)C)C1**

bond	radicals formed	bond dissociation enthalpy (kcal/mol)
C-C	[CH3] + CC(C)N1C[CH]CC1	87.0
C-N	CC1CC[N]C1 + C[CH]C	76.8
C-C	C[CH]N1CCC(C)C1 + [CH3]	81.8
C-H	[CH2]C1CCN(C(C)C)C1 + [H]	101.5
C-H	C[C]1CCN(C(C)C)C1 + [H]	95.5
C-H	CC1[CH]CN(C(C)C)C1 + [H]	97.3
C-H	CC1C[CH]N(C(C)C)C1 + [H]	90.6
C-H	C[C](C)N1CCC(C)C1 + [H]	91.1
C-H	[CH2]C(C)N1CCC(C)C1 + [H]	101.8
C-H	CC1[CH]N(C(C)C)CC1 + [H]	90.7

**CC1CCN(C(N)=O)C1**

bond	radicals formed	bond dissociation enthalpy (kcal/mol)
C-C	[CH3] + NC(=O)N1C[CH]CC1	89.0
C-N	CC1CC[N]C1 + N[C]=O	89.2
C-N	CC1CCN([C]=O)C1 + [NH2]	96.2
C-H	[CH2]C1CCN(C(N)=O)C1 + [H]	101.7
C-H	C[C]1CCN(C(N)=O)C1 + [H]	96.8
C-H	CC1[CH]CN(C(N)=O)C1 + [H]	99.2
C-H	CC1C[CH]N(C(N)=O)C1 + [H]	91.0
N-H	CC1CCN(C([NH])=O)C1 + [H]	107.3
C-H	CC1[CH]N(C(N)=O)CC1 + [H]	92.1

**CC1CCN(C)C1**

bond	radicals formed	bond dissociation enthalpy (kcal/mol)
C-C	[CH3] + CN1C[CH]CC1	87.3
C-N	CC1CC[N]C1 + [CH3]	77.1
C-H	[CH2]C1CCN(C)C1 + [H]	101.5
C-H	C[C]1CCN(C)C1 + [H]	95.8
C-H	CC1[CH]CN(C)C1 + [H]	97.7
C-H	CC1C[CH]N(C)C1 + [H]	90.6
C-H	[CH2]N1CCC(C)C1 + [H]	92.0
C-H	CC1[CH]N(C)CC1 + [H]	90.7

**CC1CCN(C2CC2)C1**

bond	radicals formed	bond dissociation enthalpy (kcal/mol)
C-C	[CH3] + [CH]1CCN(C2CC2)C1	87.3
C-N	CC1CC[N]C1 + [CH]1CC1	88.2
C-H	[CH2]C1CCN(C2CC2)C1 + [H]	101.5
C-H	C[C]1CCN(C2CC2)C1 + [H]	95.6
C-H	CC1[CH]CN(C2CC2)C1 + [H]	97.7
C-H	CC1C[CH]N(C2CC2)C1 + [H]	91.0
C-H	CC1CCN([C]2CC2)C1 + [H]	99.0
C-H	CC1CCN(C2[CH]C2)C1 + [H]	109.4
C-H	CC1[CH]N(C2CC2)CC1 + [H]	91.1

**CC1CCN(C=O)C1**

bond	radicals formed	bond dissociation enthalpy (kcal/mol)
C-C	[CH3] + O=CN1C[CH]CC1	88.8
C-N	CC1CC[N]C1 + [CH]=O	92.3
C-H	[CH2]C1CCN(C=O)C1 + [H]	101.6
C-H	C[C]1CCN(C=O)C1 + [H]	96.7
C-H	CC1[CH]CN(C=O)C1 + [H]	99.3
C-H	CC1C[CH]N(C=O)C1 + [H]	91.4
C-H	CC1CCN([C]=O)C1 + [H]	93.7
C-H	CC1[CH]N(C=O)CC1 + [H]	91.7

**CC1CCN(N(C)C)C1**

bond	radicals formed	bond dissociation enthalpy (kcal/mol)
C-C	[CH3] + CN(C)N1C[CH]CC1	87.3
N-N	CC1CC[N]C1 + C[N]C	53.8
C-N	C[N]N1CCC(C)C1 + [CH3]	61.5
C-H	[CH2]C1CCN(N(C)C)C1 + [H]	101.4
C-H	C[C]1CCN(N(C)C)C1 + [H]	95.8
C-H	CC1[CH]CN(N(C)C)C1 + [H]	97.6
C-H	CC1C[CH]N(N(C)C)C1 + [H]	90.2
C-H	[CH2]N(C)N1CCC(C)C1 + [H]	92.6
C-H	CC1[CH]N(N(C)C)CC1 + [H]	90.4

**CC1CCN(N)C1**

bond	radicals formed	bond dissociation enthalpy (kcal/mol)
C-C	[CH3] + NN1C[CH]CC1	87.3
N-N	CC1CC[N]C1 + [NH2]	60.3
C-H	[CH2]C1CCN(N)C1 + [H]	101.6
C-H	C[C]1CCN(N)C1 + [H]	95.6
C-H	CC1[CH]CN(N)C1 + [H]	97.7
C-H	CC1C[CH]N(N)C1 + [H]	91.5
N-H	CC1CCN([NH])C1 + [H]	80.0
C-H	CC1[CH]N(N)CC1 + [H]	91.2